**Bond dissociation enthalpy by substituent, computed (isolated molecules, 298.15 K, ±0.5 kcal/mol)**

substituent,molecule,product,bond dissociation enthalpy (kcal/mol)
carboxy,O=C(O)C(=O)CCC(=O)C(=O)O,O=C(O)C(=O)[CH]CC(=O)C(=O)O + [H],91.8
formyl,O=CC(=O)CCC(=O)C(=O)O,O=CC(=O)[CH]CC(=O)C(=O)O + [H],91.9
H,O=CCCC(=O)C(=O)O,O=C[CH]CC(=O)C(=O)O + [H],92.1
cyano,N#CC(=O)CCC(=O)C(=O)O,N#CC(=O)[CH]CC(=O)C(=O)O + [H],92.5
2-hydroxyethyl,O=C(CCO)CCC(=O)C(=O)O,O=C([CH]CC(=O)C(=O)O)CCO + [H],92.7
4-chlorophenyl,O=C(O)C(=O)CCC(=O)c1ccc(Cl)cc1,O=C(O)C(=O)C[CH]C(=O)c1ccc(Cl)cc1 + [H],93.0
isopropenyl,C=C(C)C(=O)CCC(=O)C(=O)O,C=C(C)C(=O)[CH]CC(=O)C(=O)O + [H],93.2
methylsulfonyl,CS(=O)(=O)C(=O)CCC(=O)C(=O)O,CS(=O)(=O)C(=O)[CH]CC(=O)C(=O)O + [H],93.5
acetoxy,CC(=O)OC(=O)CCC(=O)C(=O)O,CC(=O)OC(=O)[CH]CC(=O)C(=O)O + [H],95.8

substituent,molecule,product,bond dissociation enthalpy (kcal/mol)
phenyl,c1ccc(Cc2cc(-c3ccccc3)no2)cc1,[c]1c(-c2ccccc2)noc1Cc1ccccc1 + [H],121.1
cyclopropyl,c1ccc(Cc2cc(C3CC3)no2)cc1,[c]1c(C2CC2)noc1Cc1ccccc1 + [H],121.2
ethyl,CCc1cc(Cc2ccccc2)on1,CCc1[c]c(Cc2ccccc2)on1 + [H],121.2
methyl,Cc1cc(Cc2ccccc2)on1,Cc1[c]c(Cc2ccccc2)on1 + [H],121.3
vinyl,C=Cc1cc(Cc2ccccc2)on1,C=Cc1[c]c(Cc2ccccc2)on1 + [H],121.4
amino,Nc1cc(Cc2ccccc2)on1,Nc1[c]c(Cc2ccccc2)on1 + [H],121.5
H,c1ccc(Cc2ccno2)cc1,[c]1cnoc1Cc1ccccc1 + [H],121.8
acetamido,CC(=O)Nc1cc(Cc2ccccc2)on1,CC(=O)Nc1[c]c(Cc2ccccc2)on1 + [H],122.0
aminomethyl,NCc1cc(Cc2ccccc2)on1,NCc1[c]c(Cc2ccccc2)on1 + [H],122.1
hydroxy,Oc1cc(Cc2ccccc2)on1,Oc1[c]c(Cc2ccccc2)on1 + [H],122.2
mercapto,Sc1cc(Cc2ccccc2)on1,Sc1[c]c(Cc2ccccc2)on1 + [H],122.2
ethynyl,C#Cc1cc(Cc2ccccc2)on1,C#Cc1[c]c(Cc2ccccc2)on1 + [H],122.5
methoxycarbonyl,COC(=O)c1cc(Cc2ccccc2)on1,COC(=O)c1[c]c(Cc2ccccc2)on1 + [H],122.7
carboxy,O=C(O)c1cc(Cc2ccccc2)on1,O=C(O)c1[c]c(Cc2ccccc2)on1 + [H],123.0
chloro,Clc1cc(Cc2ccccc2)on1,Clc1[c]c(Cc2ccccc2)on1 + [H],123.0
acetyl,CC(=O)c1cc(Cc2ccccc2)on1,CC(=O)c1[c]c(Cc2ccccc2)on1 + [H],123.2
fluoro,Fc1cc(Cc2ccccc2)on1,Fc1[c]c(Cc2ccccc2)on1 + [H],123.2
cyano,N#Cc1cc(Cc2ccccc2)on1,N#Cc1[c]c(Cc2ccccc2)on1 + [H],123.3
methylsulfonyl,CS(=O)(=O)c1cc(Cc2ccccc2)on1,CS(=O)(=O)c1[c]c(Cc2ccccc2)on1 + [H],123.8
nitro,O=[N+]([O-])c1cc(Cc2ccccc2)on1,O=[N+]([O-])c1[c]c(Cc2ccccc2)on1 + [H],124.1

substituent,molecule,product,bond dissociation enthalpy (kcal/mol)
propynyl,CC#CCC(=S)OCP(C)C,CC#CCC([O])=S + [CH2]P(C)C,56.2
2-furyl,CP(C)COC(=S)Cc1ccco1,[CH2]P(C)C + [O]C(=S)Cc1ccco1,57.1
chloro,CP(C)COC(=S)CCl,[CH2]P(C)C + [O]C(=S)CCl,57.5
H,CC(=S)OCP(C)C,CC([O])=S + [CH2]P(C)C,57.5
ethyl,CCCC(=S)OCP(C)C,CCCC([O])=S + [CH2]P(C)C,57.7
oxiranyl,CP(C)COC(=S)CC1CO1,[CH2]P(C)C + [O]C(=S)CC1CO1,58.5
benzyl,CP(C)COC(=S)CCc1ccccc1,[CH2]P(C)C + [O]C(=S)CCc1ccccc1,59.7